# Heats of reaction, computed (isolated molecules, 298.15 K, machine-learned potential, ±3 kJ/mol)

reaction: ΔH (kJ/mol) | Gibbs energy of reaction (kJ/mol)
- CC(=O)CCPOc1ccccc1 + methanol, CO → COC(C)(O)CCPOc1ccccc1: -39 | 21